Bond strengths of CC(OO)c1ccc(Cl)cc1 (computed, isolated molecules, 298.15 K, some bonds left out, ±2 kJ/mol)

bond: radicals formed; bond dissociation enthalpy (kJ/mol)
O-O: CC([O])c1ccc(Cl)cc1 + [OH]; 192.3
C-O: C[CH]c1ccc(Cl)cc1 + [O]O; 249.1
O-H: CC(O[O])c1ccc(Cl)cc1 + [H]; 362.9
C-Cl: CC(OO)c1cc[c]cc1 + [Cl]; 405.9
C-H: [CH2]C(OO)c1ccc(Cl)cc1 + [H]; 431.6
C-H: CC(OO)c1[c]cc(Cl)cc1 + [H]; 473.4
C-H: CC(OO)c1c[c]c(Cl)cc1 + [H]; 478.7